Bonds broken and formed (calculated, isolated molecules, 298.15 K, bond dissociation enthalpies in kJ/mol, ±2 kJ/mol):

CC(=O)CCCN=[N+]=[N-] + hydrogen peroxide (OO) → [N-]=[N+]=NCO + CC(=O)CCO: ΔH -222.5 kJ/mol
  broken: C-C in CC(=O)CCCN=[N+]=[N-] 344.7, O-O in hydrogen peroxide (OO) 209.5
  formed: C-O in [N-]=[N+]=NCO 373.6, C-O in CC(=O)CCO 403.1